Bond dissociation enthalpies of C=CC(OCC=CB(O)O)C1CO1 (calculated, isolated molecules, 298.15 K, from a machine-learned potential, ±0.6 kcal/mol):

bond: radicals formed, bond dissociation enthalpy (kcal/mol)
- B-O: C=CC(OCC=C[B]O)C1CO1 + [OH], 150.7
- C-B: [CH]=CCOC(C=C)C1CO1 + O[B]O, 117.9
- O-H: C=CC(OCC=CB([O])O)C1CO1 + [H], 116.2
- C-H: [CH]=CC(OCC=CB(O)O)C1CO1 + [H], 112.8
- C-H: C=[C]C(OCC=CB(O)O)C1CO1 + [H], 111.7
- C-H: C=CC(OC[C]=CB(O)O)C1CO1 + [H], 108.2
- C-H: C=CC(OCC=CB(O)O)[C]1CO1 + [H], 104.9
- C-H: C=CC(OCC=CB(O)O)C1[CH]O1 + [H], 104.9
- C-H: C=CC(OCC=[C]B(O)O)C1CO1 + [H], 104.7
- C-C: [CH2]OC(C=C)C1CO1 + [CH]=CB(O)O, 97.4
- C-C: [CH]=C + OB(O)C=CCO[CH]C1CO1, 96.0
- C-H: C=C[C](OCC=CB(O)O)C1CO1 + [H], 83.0
- C-H: C=CC(O[CH]C=CB(O)O)C1CO1 + [H], 80.9
- C-C: C=C[CH]OCC=CB(O)O + [CH]1CO1, 78.9
- C-O: C=C[CH]C1CO1 + [O]CC=CB(O)O, 72.3
- C-O: C=CC([O])C1CO1 + [CH2]C=CB(O)O, 72.0